Calculated heats of reaction (gas phase, 298.15 K, from a machine-learned potential, ±3 kJ/mol)

| reaction | type | heat of reaction (kJ/mol) |
| --- | --- | --- |
| O=C1NC(=O)C(CF)N1 + chlorine, ClCl -> O=C1NC(=O)C(C(F)Cl)N1 + hydrogen chloride, Cl | chlorination of a saturated carbon | -124 |
| O=C1NC(=O)C(CF)N1 + methane, C -> CC1NC(=O)NC1=O + fluoromethane, CF | exchange of groups with methane | 17 |